# Calculated deprotonation enthalpies (isolated molecules, 298.15 K, machine-learned potential, ±0.02 eV)

## O=C(O)CCO[N+](=O)[O-]

ion formed,atom,deprotonation enthalpy (eV)
O=C([O-])CCO[N+](=O)[O-],O,14.453

## CC(=O)Nc1cccc(C(=O)O)c1CN

ion formed,atom,deprotonation enthalpy (eV)
CC(=O)Nc1cccc(C(=O)[O-])c1CN,O,14.463
CC(=O)[N-]c1cccc(C(=O)O)c1CN,N,14.683
[CH2-]C(=O)Nc1cccc(C(=O)O)c1CN,C,15.866